# Computed isomers (isolated molecules, 298.15 K)

## C11H13FO2S (±0.011 eV)

isomer: enthalpy above the lowest of these (eV)
- CS(=O)(=O)[C@H]1CC[C@H]1c1ccc(F)cc1: 0.077
- CS(=O)(=O)[C@H]1CC[C@@H]1c1ccc(F)cc1: 0.000

## C7H10N2OS (±0.02 eV)

- CS[C@H]1CCN(C#N)C(=O)C1: 0.109
- CC(=O)c1csc(N(C)C)n1: 0.000
- CC(=O)c1sncc1N(C)C: 0.567
- NC/C(Cc1cccs1)=N/O: 1.570

## C12H20N6O2S (±0.04 eV)

- CC[C@H]1Nc2[nH]c(O)nc2[C@H]2C[C@@H](N)CN[C@]2(/C=N/O)S1: 0.171
- O=C(CSC/C=N/O)Nc1ncnn1C[C@H]1CCCCN1: 0.000
- O/N=C/[C@H]1C[C@@]2(NO)NCC[C@H]2C[C@H]1CNc1nncs1: 2.148

## C10H16O3 (±0.01 eV)

- CC(C)C[C@H](O)[C@@H](O)c1ccco1: 0.000
- CC(C)C[C@H](O)[C@H](O)c1ccco1: 0.016

## C12H16FNO2 (±0.011 eV)

- COCC/N=C(\Cc1ccc(F)cc1)OC: 0.000
- COCC/N=C(/Cc1ccc(F)cc1)OC: 0.181

## C13H17N3O2 (±0.03 eV)

- Cc1ccn(CN(C#N)[C@H]2CC[C@H](C(=O)O)C2)c1: 0.000
- CC(C)(C)[C@H](Oc1ccccc1)c1nn[nH]c1O: 0.775
- CC[C@H]1[C@@H]2NCNC[C@]12C(=O)Oc1cccnc1: 1.014
- O=C(N[C@@H]1C[C@@H]2CCOC[C@@H]2C1)c1cccnn1: 0.514
- C=Cc1cc(O)c(NCn2ccc(OCC)c2)[nH]1: 1.569

## C6H12N2O2 (±0.009 eV)

- NC[C@H]1CC[C@H]([N+](=O)[O-])C1: 0.000
- NC[C@H]1CC[C@@H]([N+](=O)[O-])C1: 0.010

## C16H20Si (±0.03 eV)

- C[Si](C)(C)c1cccc(Cc2ccccc2)c1: 0.223
- C[Si](C)(C)C(c1ccccc1)c1ccccc1: 0.267
- C[Si](C)(C)Cc1cccc(-c2ccccc2)c1: 0.000
- Cc1ccc(-c2cccc([Si](C)(C)C)c2)cc1: 0.037